## Bond strengths of CC(N)CCCc1ccccc1 (computed, isolated molecules, 298.15 K, machine-learned potential, ±2 kJ/mol)

{"bond": "C-C", "radicals_formed": "[CH2]CC(C)N + benzyl radical, [CH2]c1ccccc1", "bond_dissociation_enthalpy_kj_per_mol": 320.7}
{"bond": "C-C", "radicals_formed": "C[CH]N + [CH2]CCc1ccccc1", "bond_dissociation_enthalpy_kj_per_mol": 345.0}
{"bond": "C-C", "radicals_formed": "methyl radical, [CH3] + N[CH]CCCc1ccccc1", "bond_dissociation_enthalpy_kj_per_mol": 347.4}
{"bond": "C-N", "radicals_formed": "C[CH]CCCc1ccccc1 + amino radical, [NH2]", "bond_dissociation_enthalpy_kj_per_mol": 357.8}
{"bond": "C-H", "radicals_formed": "CC(N)CC[CH]c1ccccc1 + hydrogen atom, [H]", "bond_dissociation_enthalpy_kj_per_mol": 368.0}
{"bond": "C-C", "radicals_formed": "[CH2]C(C)N + [CH2]Cc1ccccc1", "bond_dissociation_enthalpy_kj_per_mol": 377.0}
{"bond": "C-H", "radicals_formed": "C[C](N)CCCc1ccccc1 + hydrogen atom, [H]", "bond_dissociation_enthalpy_kj_per_mol": 380.5}
{"bond": "C-H", "radicals_formed": "CC(N)C[CH]Cc1ccccc1 + hydrogen atom, [H]", "bond_dissociation_enthalpy_kj_per_mol": 410.8}
{"bond": "C-H", "radicals_formed": "CC(N)[CH]CCc1ccccc1 + hydrogen atom, [H]", "bond_dissociation_enthalpy_kj_per_mol": 417.0}
{"bond": "N-H", "radicals_formed": "CC([NH])CCCc1ccccc1 + hydrogen atom, [H]", "bond_dissociation_enthalpy_kj_per_mol": 418.9}
{"bond": "C-H", "radicals_formed": "[CH2]C(N)CCCc1ccccc1 + hydrogen atom, [H]", "bond_dissociation_enthalpy_kj_per_mol": 427.6}
{"bond": "C-C", "radicals_formed": "[CH2]CCC(C)N + phenyl radical, [c]1ccccc1", "bond_dissociation_enthalpy_kj_per_mol": 430.6}
{"bond": "C-H", "radicals_formed": "CC(N)CCCc1[c]cccc1 + hydrogen atom, [H]", "bond_dissociation_enthalpy_kj_per_mol": 470.0}
{"bond": "C-H", "radicals_formed": "CC(N)CCCc1c[c]ccc1 + hydrogen atom, [H]", "bond_dissociation_enthalpy_kj_per_mol": 470.2}
{"bond": "C-H", "radicals_formed": "CC(N)CCCc1cc[c]cc1 + hydrogen atom, [H]", "bond_dissociation_enthalpy_kj_per_mol": 472.2}